**Calculated conformers (isolated molecules, atoms numbered as in the SMILES, hydrogens last, ±0.1 kcal/mol)**

**COC(=O)N[C@H](c1nn[nH]n1)C(C)(C)C**

conformer	shape	ΔE (kcal/mol)
1	C1-O2-C3-O4 0°; O2-C3-N5-C6 173°; C3-N5-C6-C7 -126°; N5-C6-C7-N8 -38°; N5-C6-C12-C13 -179°	0.00
2	C1-O2-C3-O4 0°; O2-C3-N5-C6 173°; C3-N5-C6-C7 -126°; N5-C6-C7-N8 146°; N5-C6-C12-C13 -179°	0.65
3	C1-O2-C3-O4 0°; O2-C3-N5-C6 -4°; C3-N5-C6-C7 -128°; N5-C6-C7-N8 -41°; N5-C6-C12-C13 179°	2.00
4	C1-O2-C3-O4 0°; O2-C3-N5-C6 -4°; C3-N5-C6-C7 -129°; N5-C6-C7-N8 145°; N5-C6-C12-C13 -179°	2.33

**COC(=O)N[C@]1(/C=N/O)OC[C@@H]([C@@H](c2cccnn2)N(C)C)S1**

conformer	shape	ΔE (kcal/mol)
1	C1-O2-C3-O4 0°; O2-C3-N5-C6 177°; C3-N5-C6-C7 -174°; N5-C6-C7-N8 12°; C7-N8-O9-H29 -179°	0.00
2	C1-O2-C3-O4 -3°; O2-C3-N5-C6 -10°; C3-N5-C6-C7 -172°; N5-C6-C7-N8 14°; C7-N8-O9-H29 180°	1.83
3	C1-O2-C3-O4 1°; O2-C3-N5-C6 -165°; C3-N5-C6-C7 -67°; N5-C6-C7-N8 -119°; C7-N8-O9-H29 -178°	2.93
4	C1-O2-C3-O4 0°; O2-C3-N5-C6 167°; C3-N5-C6-C7 47°; N5-C6-C7-N8 92°; C7-N8-O9-H29 178°	3.50
5	C1-O2-C3-O4 1°; O2-C3-N5-C6 -168°; C3-N5-C6-C7 -68°; N5-C6-C7-N8 -120°; C7-N8-O9-H29 -179°	3.99